Distorted molecules: computed positions (Å), relaxed positions (Å), forces (kJ/mol/Å, ±0.9) and work on the way back, half of force times distance (kJ/mol); atoms in the order of the SMILES, hydrogens last

## C=CC/C=C/N(C)C[C@@H]1CO1

{"atoms": ["C", "C", "C", "C", "C", "N", "C", "C", "C", "C", "O", "H", "H", "H", "H", "H", "H", "H", "H", "H", "H", "H", "H", "H", "H", "H"],
 "positions": [[2.737, -1.5, -3.677], [1.571, -1.179, -3.179], [1.095, -1.635, -1.899], [0.824, -0.427, -0.95], [-0.361, -0.124, -0.456], [-0.751, 0.994, 0.224], [0.319, 1.878, 0.632], [-1.88, 0.861, 1.146], [-1.423, 0.134, 2.453], [-2.055, 0.346, 3.719], [-0.764, 0.975, 3.443], [2.944, -1.145, -4.806], [3.521, -2.026, -3.149], [0.775, -0.617, -3.866], [0.152, -2.247, -1.907], [1.87, -2.277, -1.401], [1.679, 0.146, -0.727], [-1.209, -0.714, -0.709], [0.901, 2.257, -0.206], [-0.083, 2.755, 1.11], [1.03, 1.41, 1.305], [-2.648, 0.173, 0.734], [-2.342, 1.763, 1.46], [-0.94, -0.866, 2.334], [-2.133, -0.426, 4.497], [-2.896, 1.035, 3.706]],
 "relaxed_positions": [[2.734, -1.487, -3.72], [1.547, -1.192, -3.192], [1.101, -1.605, -1.819], [0.836, -0.418, -0.936], [-0.393, -0.108, -0.498], [-0.771, 1.023, 0.212], [0.293, 1.905, 0.642], [-1.836, 0.827, 1.177], [-1.401, 0.134, 2.439], [-2.079, 0.388, 3.707], [-0.801, 0.969, 3.436], [3.012, -1.147, -4.707], [3.457, -2.078, -3.173], [0.844, -0.59, -3.758], [0.189, -2.201, -1.895], [1.87, -2.243, -1.378], [1.68, 0.219, -0.707], [-1.223, -0.768, -0.735], [0.842, 2.257, -0.23], [-0.144, 2.758, 1.155], [0.997, 1.417, 1.325], [-2.622, 0.238, 0.699], [-2.254, 1.799, 1.442], [-0.895, -0.817, 2.307], [-2.082, -0.373, 4.477], [-2.902, 1.092, 3.731]],
 "forces": [[153.8, 106.7, -371.3], [-272.1, 92.4, -235.9], [-95.2, -11.6, 340.7], [68.8, -158.7, -97.3], [-104.1, -3.3, -33.7], [-33.3, 124.0, 54.5], [5.3, 36.7, 6.1], [110.3, -278.0, 105.7], [86.2, -42.6, -106.0], [-63.8, 63.3, 61.6], [-99.3, -86.7, -7.0], [-11.4, -88.2, 271.6], [-13.5, -5.9, -0.2], [182.7, -107.5, 153.0], [78.0, 50.8, -42.2], [-53.5, 42.7, -47.0], [79.4, 66.9, 19.7], [-50.8, -74.8, -21.2], [-17.4, -27.4, -38.0], [-27.1, 14.8, 33.5], [7.7, -20.7, 30.6], [41.3, 58.8, -22.5], [-12.4, 107.5, -17.8], [-19.2, 94.9, -22.0], [45.9, 34.6, -40.2], [13.5, 11.2, 25.4]],
 "work": [[8.4], [4.2], [13.2], [-1.0], [2.3], [1.8], [0.5], [8.8], [1.7], [1.7], [2.1], [13.1], [0.6], [13.1], [2.4], [0.2], [2.7], [2.7], [1.0], [1.6], [0.1], [2.8], [1.5], [2.2], [2.5], [0.6]]}

Sum of the work: 90.8 kJ/mol. Energy above the relaxed shape: 93.7 kJ/mol

## CC(=O)[C@@H]1N[C@H]1c1ccc(C#N)cc1

{"atoms": ["C", "C", "O", "C", "N", "C", "C", "C", "C", "C", "C", "N", "C", "C", "H", "H", "H", "H", "H", "H", "H", "H", "H", "H"],
 "positions": [[3.857, -0.105, 1.006], [2.964, 0.752, 0.089], [3.371, 1.839, -0.277], [1.754, 0.144, -0.538], [1.142, 0.837, -1.727], [0.565, 0.984, -0.396], [-0.741, 0.365, -0.168], [-1.223, -0.575, -1.111], [-2.509, -1.177, -0.908], [-3.188, -0.92, 0.168], [-4.529, -1.485, 0.439], [-5.579, -1.892, 0.519], [-2.729, 0.071, 1.161], [-1.575, 0.694, 0.879], [3.232, -0.417, 1.771], [4.163, -1.027, 0.354], [4.685, 0.334, 1.355], [1.682, -0.982, -0.56], [1.768, 1.649, -1.901], [0.694, 1.882, 0.112], [-0.78, -0.755, -2.066], [-2.918, -1.843, -1.718], [-3.385, 0.304, 2.004], [-1.108, 1.379, 1.682]],
 "relaxed_positions": [[3.844, -0.165, 0.943], [3.048, 0.72, 0.029], [3.374, 1.859, -0.238], [1.798, 0.146, -0.551], [1.216, 0.84, -1.695], [0.564, 0.991, -0.404], [-0.763, 0.358, -0.221], [-1.258, -0.553, -1.153], [-2.49, -1.158, -0.956], [-3.24, -0.85, 0.181], [-4.516, -1.472, 0.386], [-5.547, -1.974, 0.553], [-2.755, 0.067, 1.115], [-1.521, 0.664, 0.909], [3.207, -0.535, 1.747], [4.198, -1.036, 0.389], [4.687, 0.382, 1.35], [1.681, -0.929, -0.542], [1.792, 1.662, -1.86], [0.722, 1.927, 0.121], [-0.675, -0.765, -2.039], [-2.879, -1.861, -1.677], [-3.344, 0.305, 1.988], [-1.145, 1.379, 1.629]],
 "forces": [[-271.6, -248.8, -400.7], [246.4, -17.0, -73.9], [-66.2, 22.2, 16.2], [32.9, -135.0, -33.9], [125.9, 28.5, 79.3], [-107.3, -77.6, -49.9], [-80.6, -176.3, -261.4], [-146.3, 45.2, 91.3], [275.5, -116.0, -440.4], [-327.8, 188.6, 554.0], [431.6, 155.8, -111.4], [-323.7, -128.8, 49.6], [-204.6, -195.1, -150.4], [239.6, 190.3, 306.5], [-87.6, -103.7, 162.5], [-57.6, 142.7, 125.8], [272.3, 195.4, 99.3], [-7.1, 141.2, 19.0], [-53.2, -48.8, 15.3], [42.8, 151.4, 71.2], [70.3, -0.7, -11.1], [49.7, 67.4, 103.9], [46.3, -8.0, -27.1], [-99.8, -72.8, -133.8]],
 "work": [[21.9], [12.8], [0.4], [0.8], [6.0], [0.0], [8.4], [1.1], [12.1], [18.7], [6.8], [0.9], [6.5], [8.2], [5.3], [0.6], [4.7], [3.9], [-0.6], [4.3], [3.5], [2.5], [1.2], [5.4]]}

Sum of the work: 135.4 kJ/mol. Energy above the relaxed shape: 135.5 kJ/mol